Distorted molecules, computed positions (Å) and forces (eV/Å, ±0.009). Atoms in the order of the SMILES, hydrogens last

## N#Cc1ccc([C@@H](O)[C@@H](O)C[C@@H]2CO2)cc1

Energy above the relaxed shape: 0.592 eV

atom x y z Fx Fy Fz
N1 2.080 2.442 5.271 -1.009 -3.796 -7.993
C2 1.936 1.898 4.127 0.995 3.748 7.897
C3 1.772 1.288 2.841 0.022 0.090 0.121
C4 1.815 2.074 1.687 0.002 0.046 -0.070
C5 1.658 1.476 0.446 0.009 0.036 0.041
C6 1.450 0.101 0.339 -0.007 -0.018 -0.041
C7 1.234 -0.508 -1.018 0.016 0.008 -0.008
O8 1.346 -1.911 -0.933 -0.001 0.000 0.002
C9 -0.128 -0.130 -1.608 0.010 0.010 0.007
O10 -0.159 -0.770 -2.874 -0.024 -0.002 -0.001
C11 -1.302 -0.568 -0.741 0.007 0.013 0.003
C12 -2.605 -0.088 -1.309 -0.005 -0.028 -0.006
C13 -3.753 -0.975 -1.471 -0.030 -0.008 0.022
O14 -2.953 -0.620 -2.606 0.019 0.011 -0.010
C15 1.416 -0.677 1.493 -0.001 -0.012 0.034
C16 1.577 -0.090 2.741 -0.012 -0.093 0.000
H17 1.979 3.139 1.769 -0.004 -0.018 0.006
H18 1.708 2.084 -0.447 0.000 0.004 -0.008
H19 1.992 -0.113 -1.706 -0.017 -0.010 0.011
H20 1.061 -2.241 -1.792 -0.002 0.002 0.002
H21 -0.155 0.960 -1.735 -0.005 0.000 -0.001
H22 -1.082 -0.875 -3.134 0.022 -0.001 0.002
H23 -1.187 -0.161 0.266 -0.004 -0.010 -0.008
H24 -1.299 -1.656 -0.668 0.000 -0.004 0.004
H25 -2.798 0.976 -1.232 -0.002 0.021 -0.002
H26 -3.662 -2.007 -1.158 0.002 0.008 -0.002
H27 -4.753 -0.564 -1.486 0.014 -0.005 -0.002
H28 1.272 -1.743 1.404 0.003 0.000 0.001
H29 1.554 -0.692 3.637 0.001 0.007 0.000

## C[Si](C)(C)O/C=C/c1ccc(C#N)cc1

Energy above the relaxed shape: 10.626 eV

atom x y z Fx Fy Fz
C1 -1.340 0.487 -3.393 4.789 1.934 -1.977
Si2 0.310 1.568 -2.680 -2.453 -1.547 3.328
C3 1.784 0.614 -2.994 2.120 -1.906 6.155
C4 0.475 3.229 -3.303 -0.887 1.675 -0.672
O5 0.097 1.824 -0.892 0.143 -4.230 -1.359
C6 -0.056 0.286 -0.053 1.629 8.072 -0.100
C7 0.136 0.639 1.267 -2.171 -2.767 -2.398
C8 -0.343 -0.363 2.148 2.618 -3.523 5.687
C9 0.296 -0.320 3.569 -2.092 4.147 -9.643
C10 0.093 -1.333 4.302 3.064 1.460 10.141
C11 -0.605 -2.387 4.048 -0.588 -1.691 -7.108
C12 -0.553 -3.420 4.815 -3.680 -10.679 12.141
N13 -0.879 -4.223 5.788 2.754 5.243 -7.009
C14 -0.821 -2.685 2.614 -3.650 -12.534 9.163
C15 -0.883 -1.765 1.882 -0.478 15.721 -13.755
H16 -1.068 0.499 -4.512 -0.608 0.072 1.338
H17 -1.195 -0.556 -3.130 -1.115 0.186 0.714
H18 -2.076 1.240 -3.235 -1.419 -0.663 0.521
H19 2.749 0.789 -2.404 -0.964 1.275 -1.242
H20 1.755 -0.354 -2.382 -1.010 0.407 -1.204
H21 1.973 0.380 -3.939 0.941 -0.994 -4.009
H22 -0.578 3.684 -3.004 2.271 -0.232 -1.102
H23 1.332 3.746 -2.744 -1.343 -0.563 -0.987
H24 0.684 3.118 -4.445 -0.563 0.809 1.961
H25 -0.259 -0.453 -0.766 -0.381 -1.192 -0.115
H26 0.471 1.560 1.728 -0.024 0.165 -0.903
H27 0.929 0.505 3.584 0.987 1.158 1.344
H28 0.509 -1.188 5.468 -0.986 -0.798 -2.980
H29 -1.480 -3.663 2.273 2.287 2.066 1.284
H30 -1.296 -1.704 0.736 0.807 -1.072 2.787

## C=C/C=C\[C@@H](O)CF

Energy above the relaxed shape: 0.280 eV

atom x y z Fx Fy Fz
C1 0.206 -2.750 -1.430 -0.156 -0.095 0.009
C2 0.092 -1.675 -0.640 1.267 0.248 -0.464
C3 1.206 -0.682 -0.568 -5.377 1.819 3.711
C4 1.058 0.457 0.204 1.005 -1.371 -1.317
C5 -0.134 0.908 0.989 -0.010 -0.202 -0.084
O6 0.335 1.726 2.047 0.030 -0.013 -0.034
C7 -1.065 1.695 0.092 0.016 0.044 -0.039
F8 -2.133 2.159 0.856 0.012 -0.008 0.018
H9 1.092 -2.908 -2.031 -0.014 -0.015 0.009
H10 -0.578 -3.489 -1.493 -0.009 -0.032 -0.027
H11 -0.811 -1.548 -0.056 0.152 0.187 0.031
H12 2.044 -0.859 -1.079 3.144 -0.636 -1.896
H13 1.894 1.144 0.224 -0.036 0.126 0.095
H14 -0.686 0.055 1.395 0.002 0.004 -0.001
H15 -0.435 2.118 2.467 -0.006 -0.015 -0.010
H16 -1.463 1.071 -0.706 -0.005 -0.007 -0.007
H17 -0.552 2.564 -0.321 -0.016 -0.033 0.007

## C=C[C@@H](N/C=C/C(F)(F)F)C(C)C

Energy above the relaxed shape: 2.370 eV

atom x y z Fx Fy Fz
C1 1.374 -1.884 1.007 -0.988 2.884 -2.946
C2 0.792 -0.710 1.307 1.363 -2.851 -4.985
C3 0.347 0.220 0.255 0.391 2.835 1.571
N4 -1.040 0.488 0.282 -4.563 0.895 1.827
C5 -2.041 -0.453 -0.080 7.993 -2.241 -1.667
C6 -1.721 -1.655 -0.683 -1.458 2.074 -0.668
C7 -2.900 -2.448 -1.243 7.456 -1.876 2.403
F8 -2.914 -2.571 -2.515 -0.356 0.016 -2.816
F9 -3.985 -2.113 -0.792 -5.592 1.770 1.635
F10 -2.616 -3.709 -0.744 -0.629 -0.770 -0.342
C11 0.996 1.654 0.463 2.750 -2.287 -4.064
C12 2.592 1.490 0.402 -2.153 1.217 2.278
C13 0.609 2.582 -0.675 -0.069 2.779 -0.689
H14 1.674 -2.548 1.685 1.111 -2.425 2.741
H15 1.613 -2.122 -0.038 -0.310 0.048 0.421
H16 0.658 -0.447 2.234 -0.935 1.417 5.028
H17 0.572 -0.103 -0.722 0.616 -0.593 -1.197
H18 -1.407 1.178 1.043 1.242 -1.811 -1.928
H19 -2.947 -0.258 0.201 -5.130 1.384 1.316
H20 -0.720 -1.983 -0.990 -0.664 0.271 0.292
H21 0.678 2.135 1.302 -0.743 0.739 2.856
H22 2.994 2.491 0.567 0.249 -0.046 -0.611
H23 2.856 1.039 -0.514 0.498 -0.307 -0.956
H24 2.958 0.928 1.259 -0.057 -0.387 -0.203
H25 1.156 3.638 -0.572 -1.289 -2.115 0.072
H26 0.887 2.287 -1.686 0.355 -0.602 0.121
H27 -0.492 2.762 -0.781 0.909 -0.017 0.511

## COOC/C=C/Cc1ccccc1

Energy above the relaxed shape: 0.379 eV

atom x y z Fx Fy Fz
C1 -1.631 0.677 -2.909 1.160 -0.497 1.158
O2 -2.619 1.229 -2.069 -0.430 -0.517 -0.499
O3 -2.019 2.363 -1.459 0.476 0.758 0.186
C4 -2.026 2.109 -0.069 -1.294 1.735 1.137
C5 -1.148 1.040 0.365 0.472 -2.576 0.903
C6 -1.588 -0.113 0.947 0.493 1.770 -0.780
C7 -0.741 -1.256 1.387 0.144 -0.963 0.606
C8 0.732 -1.144 1.072 -0.906 1.169 1.423
C9 1.578 -0.476 1.988 0.932 -0.919 -1.986
C10 2.918 -0.307 1.621 -0.654 0.091 1.192
C11 3.425 -0.744 0.414 0.017 -0.186 -0.401
C12 2.602 -1.375 -0.487 -2.134 0.406 1.364
C13 1.216 -1.538 -0.130 1.721 -1.069 -2.667
H14 -1.269 1.394 -3.641 0.008 0.092 0.002
H15 -2.092 -0.165 -3.393 -0.328 -0.255 -0.266
H16 -0.781 0.282 -2.272 -0.725 0.523 -0.788
H17 -1.711 3.089 0.416 -0.370 -0.988 -0.824
H18 -3.073 1.905 0.261 0.609 0.161 -0.249
H19 -0.084 1.145 0.199 0.126 0.125 -0.101
H20 -2.648 -0.211 1.117 -0.279 -0.096 0.020
H21 -0.849 -1.395 2.489 -0.063 0.077 -0.649
H22 -1.144 -2.182 0.928 0.161 0.394 0.221
H23 1.212 -0.149 2.923 -0.304 0.315 0.827
H24 3.582 0.121 2.344 0.295 0.352 0.191
H25 4.454 -0.598 0.160 0.411 0.106 0.080
H26 2.967 -1.673 -1.428 0.236 -0.440 -0.936
H27 0.585 -2.036 -0.898 0.227 0.434 0.833

## C#CCOCOCC(=O)O

Energy above the relaxed shape: 0.318 eV

atom x y z Fx Fy Fz
C1 1.157 -1.740 3.297 1.851 -0.898 1.902
C2 0.441 -1.286 2.457 -1.043 0.981 -1.116
C3 -0.448 -0.711 1.436 0.049 -1.002 -2.270
O4 -0.052 0.596 0.939 0.366 -0.922 0.559
C5 1.186 0.567 0.244 -1.030 -0.556 0.365
O6 1.049 0.007 -1.037 0.310 0.280 0.159
C7 0.265 0.797 -1.880 -1.407 -0.625 0.688
C8 -1.230 0.366 -1.868 2.458 0.587 -0.165
O9 -1.669 -0.624 -1.408 -0.699 -1.925 0.993
O10 -1.949 1.239 -2.518 -1.877 1.071 -0.905
H11 1.861 -2.111 4.061 -1.001 0.412 -1.010
H12 -1.469 -0.609 1.792 0.138 0.125 0.135
H13 -0.504 -1.435 0.516 0.137 1.221 1.677
H14 1.448 1.615 0.209 0.417 0.197 -0.202
H15 1.915 -0.058 0.765 -0.011 0.208 -0.055
H16 0.611 0.682 -2.882 0.300 -0.028 -0.744
H17 0.274 1.837 -1.599 0.207 0.497 0.046
H18 -2.873 0.894 -2.511 0.835 0.375 -0.057

## C=C[C@@H](N/C=C/B(O)O)[N+](=O)[O-]

Energy above the relaxed shape: 0.281 eV

atom x y z Fx Fy Fz
C1 -2.911 2.125 -1.454 -0.113 -2.214 0.852
C2 -2.522 0.892 -0.983 3.499 5.454 -2.175
C3 -1.013 0.627 -0.913 -1.068 -0.544 0.203
N4 -0.673 0.027 0.317 0.172 -0.033 0.043
C5 0.662 -0.123 0.658 -0.024 -0.004 0.013
C6 1.157 -1.037 1.506 0.031 0.011 0.006
B7 2.662 -1.043 1.853 -0.006 -0.008 -0.008
O8 3.248 -1.978 2.666 0.020 0.008 -0.001
O9 3.470 -0.075 1.326 -0.007 -0.009 0.005
N10 -0.707 -0.326 -2.101 0.065 0.028 0.064
O11 -0.301 0.186 -3.128 0.008 0.002 -0.033
O12 -0.927 -1.512 -1.923 -0.018 -0.019 -0.027
H13 -3.968 2.334 -1.516 -0.062 0.148 -0.052
H14 -2.228 2.902 -1.770 0.105 -0.220 0.084
H15 -3.150 0.172 -0.702 -2.385 -2.695 1.050
H16 -0.387 1.491 -1.115 -0.229 0.086 -0.023
H17 -1.273 -0.738 0.589 0.027 0.017 -0.007
H18 1.318 0.612 0.205 -0.002 -0.001 0.002
H19 0.472 -1.765 1.930 0.004 -0.003 0.000
H20 2.635 -2.635 2.991 -0.012 -0.001 0.000
H21 4.382 -0.195 1.594 -0.004 -0.001 0.002